Conformers (computed, gas phase, atoms numbered as in the SMILES, hydrogens last, ±0.4 kJ/mol):

C#Cc1cncc(O)n1

conformer: shape; energy above the lowest (kJ/mol)
- 1: C6-C7-O8-H13 -180°; 0.00
- 2: C6-C7-O8-H13 0°; 19.28

FC(F)(F)O/N=C/c1ccc(CSC2CCCCCCC2)nc1

conformer: shape | energy above the lowest (kJ/mol)
- 1: F1-C2-O5-N6 -60°; C2-O5-N6-C7 -177°; N6-C7-C8-C9 3°; C10-C11-C12-S13 -62°; C11-C12-S13-C14 -64° | 0.00
- 2: F1-C2-O5-N6 -61°; C2-O5-N6-C7 178°; N6-C7-C8-C9 -1°; C10-C11-C12-S13 -61°; C11-C12-S13-C14 -67° | 3.29
- 3: F1-C2-O5-N6 -61°; C2-O5-N6-C7 179°; N6-C7-C8-C9 177°; C10-C11-C12-S13 -75°; C11-C12-S13-C14 -68° | 3.95
- 4: F1-C2-O5-N6 62°; C2-O5-N6-C7 -178°; N6-C7-C8-C9 2°; C10-C11-C12-S13 -68°; C11-C12-S13-C14 -56° | 5.17
- 5: F1-C2-O5-N6 60°; C2-O5-N6-C7 -179°; N6-C7-C8-C9 -179°; C10-C11-C12-S13 -60°; C11-C12-S13-C14 -68° | 7.08